Conformers of C#CCCC(=O)OCC(N)=O (computed, isolated molecules, atoms numbered as in the SMILES, hydrogens last, ±0.004 eV)

conformer,shape,ΔE (eV)
1,C2-C3-C4-C5 67°; C3-C4-C5-O6 60°; C4-C5-O7-C8 -179°; C5-O7-C8-C9 -84°; O7-C8-C9-N10 -7°,0.000
2,C2-C3-C4-C5 -61°; C3-C4-C5-O6 155°; C4-C5-O7-C8 -179°; C5-O7-C8-C9 -136°; O7-C8-C9-N10 15°,0.000
3,C2-C3-C4-C5 -179°; C3-C4-C5-O6 6°; C4-C5-O7-C8 -175°; C5-O7-C8-C9 -88°; O7-C8-C9-N10 59°; hydrogen bond N10-H···O6 2.07 Å,0.039
4,C2-C3-C4-C5 64°; C3-C4-C5-O6 59°; C4-C5-O7-C8 178°; C5-O7-C8-C9 -162°; O7-C8-C9-N10 12°,0.046
5,C2-C3-C4-C5 180°; C3-C4-C5-O6 -3°; C4-C5-O7-C8 179°; C5-O7-C8-C9 90°; O7-C8-C9-N10 8°,0.054